Computed conformers of N[C@@H](Br)C(=O)NCC1CC1 (isolated molecules, atoms numbered as in the SMILES, hydrogens last, ±0.1 kcal/mol)

| conformer | shape | ΔE (kcal/mol) |
| --- | --- | --- |
| 1 | H11-N1-C2-Br3 52°; N1-C2-C4-O5 -22°; C2-C4-N6-C7 176°; C4-N6-C7-C8 -94°; N6-C7-C8-C9 -33° | 0.00 |
| 2 | H11-N1-C2-Br3 52°; N1-C2-C4-O5 -24°; C2-C4-N6-C7 176°; C4-N6-C7-C8 83°; N6-C7-C8-C9 83° | 0.34 |
| 3 | H11-N1-C2-Br3 -77°; N1-C2-C4-O5 -24°; C2-C4-N6-C7 172°; C4-N6-C7-C8 102°; N6-C7-C8-C9 33° | 0.71 |
| 4 | H11-N1-C2-Br3 70°; N1-C2-C4-O5 -172°; C2-C4-N6-C7 174°; C4-N6-C7-C8 -94°; N6-C7-C8-C9 79° | 2.24 |
| 5 | H11-N1-C2-Br3 -51°; N1-C2-C4-O5 -166°; C2-C4-N6-C7 178°; C4-N6-C7-C8 97°; N6-C7-C8-C9 -146° | 2.34 |